Computed conformers of CS(=O)(=O)C(=O)CCC(=O)C(F)F (isolated molecules, atoms numbered as in the SMILES, hydrogens last, ±0.1 kcal/mol)

conformer	shape	energy above the lowest (kcal/mol)
1	C1-S2-C5-O6 -7°; S2-C5-C7-C8 -178°; C5-C7-C8-C9 68°; C7-C8-C9-O10 5°; C8-C9-C11-F12 -59°	0.00
2	C1-S2-C5-O6 2°; S2-C5-C7-C8 -39°; C5-C7-C8-C9 -56°; C7-C8-C9-O10 -12°; C8-C9-C11-F12 120°	0.79
3	C1-S2-C5-O6 -4°; S2-C5-C7-C8 173°; C5-C7-C8-C9 174°; C7-C8-C9-O10 -6°; C8-C9-C11-F12 -66°	1.04
4	C1-S2-C5-O6 -4°; S2-C5-C7-C8 -92°; C5-C7-C8-C9 -177°; C7-C8-C9-O10 -1°; C8-C9-C11-F12 -61°	1.54